Distorted molecules, calculated positions (Å), displacements from the relaxed shape (Å), forces (eV/Å, ±0.009) and work on the way back, half of force times distance (eV). Atoms in the order of the SMILES, hydrogens last

# C#CCC(=O)Cc1cccs1

19
positions, displacements, forces, work
C -0.485 -1.505 -2.626 0.045 0.090 0.112 0.205 -2.500 -1.259 0.178
C -0.860 -0.498 -2.101 -0.065 0.051 0.099 0.586 -1.270 -0.113 0.057
C -1.098 0.707 -1.423 -0.019 -0.026 0.140 -3.556 2.931 -1.594 0.116
C 0.117 1.507 -1.329 -0.068 -0.013 -0.100 4.413 7.321 1.684 0.282
O 0.312 2.884 -1.542 0.020 0.203 0.000 -1.773 -8.235 0.715 0.854
C 1.259 0.730 -0.453 -0.008 -0.062 -0.004 -0.718 2.304 -9.157 0.050
C 0.732 0.420 0.680 -0.003 0.171 -0.161 -4.323 -7.339 11.804 1.571
C 0.467 -1.110 1.169 0.055 -0.066 0.019 2.980 4.159 -8.142 0.133
C 0.158 -1.223 2.433 0.306 -0.042 -0.018 -3.710 -5.457 3.491 0.484
C -0.204 -0.145 3.036 0.041 -0.159 -0.066 -1.110 9.321 5.227 0.936
S 0.337 1.421 2.101 -0.008 0.116 -0.044 -0.536 -3.134 -0.424 0.170
H -0.307 -2.483 -3.117 0.007 0.031 0.104 -0.146 1.491 0.668 -0.057
H -1.741 1.337 -2.195 -0.046 -0.021 0.010 0.504 -1.016 1.980 -0.009
H -1.613 0.535 -0.425 0.007 -0.026 0.204 0.622 0.565 -1.245 0.132
H 2.112 1.228 -0.491 0.028 -0.264 -0.198 3.439 3.373 0.423 0.439
H 1.607 -0.064 -1.042 -0.017 -0.021 0.011 -0.327 -1.970 -0.750 -0.019
H 0.547 -1.880 0.345 -0.012 -0.019 -0.115 0.038 0.851 1.388 0.088
H -0.405 -2.116 2.917 0.054 0.005 0.037 1.739 0.833 -1.021 -0.030
H -0.700 0.297 4.176 -0.082 0.094 0.081 1.674 -2.230 -3.670 0.322

Sum of the work: 5.697 eV. Energy above the relaxed shape: 6.323 eV

# CC(=O)N[C@@H](C)CN

20
positions, displacements, forces, work
C 1.003 1.575 2.383 -0.014 -0.084 0.064 -4.892 -3.428 -0.580 -0.160
C 1.293 0.729 1.067 0.011 -0.048 -0.055 -1.947 2.106 5.197 0.204
O 2.320 0.153 0.921 -0.073 -0.175 0.035 1.722 -0.803 -1.031 0.011
N 0.209 0.655 0.330 -0.002 0.133 -0.003 3.710 -2.276 -3.271 0.150
C 0.209 -0.269 -0.694 -0.083 0.116 0.101 3.280 -5.589 0.446 0.438
C 0.294 -1.830 -0.431 0.021 0.010 -0.089 -4.269 2.472 3.335 0.181
C -0.630 -0.055 -1.720 0.216 -0.001 0.029 -10.834 0.522 -7.267 1.276
N -2.206 -0.008 -1.187 -0.074 0.101 -0.137 34.227 -8.244 24.652 3.371
H 1.618 2.325 2.315 -0.141 -0.127 -0.019 3.471 4.211 0.266 0.515
H -0.095 2.009 2.475 -0.114 -0.084 0.160 2.129 -0.949 -0.578 0.128
H 1.138 0.971 3.282 -0.007 -0.093 0.061 0.379 0.029 -0.311 0.012
H -0.687 0.834 0.431 0.026 0.024 -0.178 -4.959 2.266 2.269 0.239
H 0.981 -0.451 -1.324 -0.259 -0.259 -0.027 4.521 1.801 -1.292 0.801
H -0.578 -1.916 0.252 0.066 0.153 0.051 -0.308 -1.200 -0.861 0.124
H 0.332 -2.454 -1.255 -0.020 0.056 -0.056 -0.379 -0.778 -1.733 -0.031
H 1.001 -2.092 0.239 -0.115 -0.066 -0.081 3.069 -0.392 1.714 0.233
H -0.835 -0.744 -2.830 -0.048 -0.018 -0.219 1.830 1.547 3.634 0.456
H -0.753 0.933 -2.045 -0.041 -0.032 0.067 1.342 1.642 -0.842 0.082
H -2.787 0.043 -1.579 0.071 -0.266 0.035 -32.844 5.195 -24.555 2.287
H -2.373 -1.070 -1.035 0.034 -0.002 -0.145 0.752 1.867 0.806 0.048

Sum of the work: 10.364 eV. Energy above the relaxed shape: 10.069 eV

# CN[C@@H](C(=O)O)c1ccc([N+](=O)[O-])cc1

25
positions, displacements, forces, work
C 0.323 1.778 -2.481 0.006 0.011 0.005 -1.232 -0.360 -2.175 0.011
N -0.071 0.359 -2.409 -0.030 -0.001 0.013 1.364 0.374 -1.452 0.030
C -0.932 0.039 -1.373 0.016 -0.028 -0.033 -2.146 1.201 2.214 0.071
C -1.709 -1.249 -1.647 -0.021 -0.026 0.011 1.384 2.229 0.345 0.042
O -1.601 -1.766 -2.708 0.044 0.027 0.007 -0.550 -1.510 -1.131 0.036
O -2.475 -1.604 -0.630 -0.035 0.030 -0.005 -0.361 -0.756 -0.042 0.005
C -0.239 -0.018 -0.039 -0.013 0.007 -0.028 0.380 0.195 1.875 0.028
C -0.820 0.493 1.178 -0.004 0.025 0.028 0.054 -0.780 -3.401 0.057
C -0.167 0.378 2.342 -0.001 0.009 -0.031 0.822 0.172 2.614 0.040
C 1.087 -0.213 2.400 0.005 0.020 -0.005 0.033 -0.779 -0.874 0.006
N 1.777 -0.358 3.694 -0.003 -0.017 0.001 -1.220 1.136 -0.258 0.008
O 2.854 -0.873 3.694 -0.008 0.037 -0.010 1.800 -1.098 -0.200 0.027
O 1.247 0.108 4.689 0.010 -0.033 0.014 -0.573 0.136 0.179 0.004
C 1.685 -0.757 1.246 -0.011 -0.025 -0.022 -0.909 1.315 1.718 0.030
C 1.034 -0.606 0.047 0.001 0.015 -0.006 -1.099 0.312 0.034 -0.002
H -0.582 2.450 -2.547 -0.028 0.017 0.003 0.768 -0.441 0.089 0.014
H 0.879 2.038 -1.627 -0.004 -0.001 -0.032 0.717 0.318 1.093 0.019
H 0.958 1.949 -3.400 0.007 0.011 -0.049 -0.727 -0.270 1.077 0.030
H -0.479 0.002 -3.257 -0.036 -0.031 0.033 0.214 0.163 -0.381 0.013
H -1.743 0.836 -1.247 -0.002 0.010 -0.017 0.443 -0.716 -0.072 0.003
H -2.888 -2.432 -0.913 0.008 0.002 0.004 -0.208 -0.004 0.225 0.000
H -1.785 0.942 1.140 0.006 0.011 0.039 -0.544 0.272 -0.046 0.001
H -0.601 0.753 3.270 0.001 0.005 -0.012 0.146 -0.102 -0.295 -0.002
H 2.644 -1.164 1.376 -0.026 0.026 0.033 1.012 -0.642 -0.223 0.025
H 1.484 -0.950 -0.842 -0.004 0.031 0.016 0.431 -0.363 -0.915 0.014

Sum of the work: 0.512 eV. Energy above the relaxed shape: 0.510 eV

# C[Si](C)(C)[C@@H](O)/C=C/C(=O)C(F)F

27
positions, displacements, forces, work
C -0.843 -2.436 -2.368 0.150 -0.003 -0.099 -6.174 1.523 3.955 0.661
Si -0.749 -0.823 -1.291 -0.044 -0.031 0.148 1.774 1.048 -7.707 0.626
C -2.122 0.392 -1.576 0.047 0.049 0.086 -2.787 -1.953 -1.146 0.163
C 0.911 -0.007 -2.071 0.042 -0.010 -0.042 -1.369 1.133 5.120 0.142
C -0.582 -1.155 0.361 -0.075 -0.018 -0.076 2.080 -0.686 6.684 0.326
O 0.579 -2.019 0.572 -0.061 -0.046 0.017 -1.529 2.513 -9.869 0.095
C -0.306 0.240 1.137 0.101 0.112 -0.057 -19.491 -8.198 -8.387 1.204
C 0.612 0.639 1.654 -0.109 0.011 -0.067 19.917 6.777 9.301 1.360
C 0.754 1.978 2.409 0.058 0.060 -0.013 -4.210 -1.397 -0.742 0.159
O -0.370 2.521 2.536 -0.082 -0.088 -0.056 3.694 0.552 0.748 0.197
C 2.171 2.413 3.004 0.138 0.002 0.032 -3.554 0.091 -3.140 0.295
F 2.598 1.436 3.754 0.062 -0.053 -0.077 0.798 -0.416 0.985 0.002
F 2.981 2.551 1.905 0.062 0.015 -0.048 -0.093 0.220 1.106 0.028
H -0.177 -3.123 -2.053 -0.006 -0.008 0.002 2.513 -2.236 0.319 -0.002
H -1.953 -2.951 -1.964 -0.036 -0.055 -0.041 2.725 1.141 -0.652 0.067
H -1.154 -2.346 -3.344 -0.091 -0.032 0.007 0.358 0.306 -2.453 0.030
H -3.171 -0.194 -1.173 -0.096 -0.111 0.056 2.639 2.137 -1.046 0.275
H -2.230 0.564 -2.718 0.132 0.051 0.004 0.007 -0.445 1.845 0.007
H -1.926 1.368 -1.150 0.071 0.053 0.048 -0.356 0.011 0.444 0.002
H 1.693 -0.663 -1.780 -0.028 -0.016 0.051 0.840 -0.707 0.187 0.001
H 0.875 0.034 -3.094 0.046 -0.161 0.009 -0.206 0.644 -2.364 0.067
H 1.137 0.983 -1.468 0.091 0.030 0.056 -0.438 -1.575 -1.745 0.092
H -1.461 -1.750 0.739 -0.048 -0.082 -0.021 0.432 1.194 0.063 0.060
H 0.698 -2.223 1.379 -0.082 -0.057 -0.107 0.897 -2.022 9.132 0.468
H -1.228 0.789 1.414 0.090 0.080 0.112 0.048 -0.118 -1.043 0.061
H 1.560 0.101 1.668 -0.106 -0.010 0.037 0.149 -0.121 -0.364 0.014
H 1.865 3.337 3.466 -0.066 -0.028 -0.017 1.337 0.583 0.769 0.059

Sum of the work: 6.458 eV. Energy above the relaxed shape: 6.104 eV

# CC#C[C@@H](O)/C=C\C(=O)CC(=O)O

23
positions, displacements, forces, work
C -2.925 0.515 0.169 0.000 0.000 0.000 -12.086 -0.997 -6.380 0.000
C -1.852 0.603 0.740 -0.212 -0.015 -0.117 24.065 1.863 12.911 3.320
C -0.585 0.693 1.440 0.000 0.000 0.000 -10.559 -0.714 -5.745 0.000
C 0.715 0.790 2.124 0.000 0.000 0.000 0.036 -0.043 -0.033 0.000
O 1.069 -0.385 2.827 0.000 0.000 0.000 0.042 -0.004 0.027 0.000
C 1.810 1.198 1.151 0.000 0.000 0.000 0.003 -0.029 -0.037 0.000
C 2.065 0.594 -0.015 0.000 0.000 0.000 -0.001 -0.032 0.006 0.000
C 1.300 -0.570 -0.503 0.000 0.000 0.000 -0.016 0.063 0.001 0.000
O 1.037 -1.526 0.213 0.000 0.000 0.000 0.017 -0.070 0.007 0.000
C 0.845 -0.549 -1.943 0.000 0.000 0.000 -0.031 -0.036 -0.009 0.000
C -0.613 -0.957 -2.139 0.000 0.000 0.000 0.034 0.033 0.000 0.000
O -1.316 -0.417 -2.947 0.000 0.000 0.000 -0.007 -0.003 0.021 0.000
O -1.047 -1.975 -1.393 0.000 0.000 0.000 -0.023 0.002 0.015 0.000
H -3.733 0.418 0.891 0.000 0.000 0.000 -0.587 -0.053 -0.116 0.000
H -3.106 1.402 -0.434 0.000 0.000 0.000 -0.460 0.100 -0.345 0.000
H -2.936 -0.352 -0.489 0.000 0.000 0.000 -0.430 -0.185 -0.365 0.000
H 0.640 1.563 2.886 0.000 0.000 0.000 -0.010 0.019 0.032 0.000
H 1.134 -1.086 2.166 0.000 0.000 0.000 -0.011 0.013 -0.006 0.000
H 2.410 2.055 1.427 0.000 0.000 0.000 0.001 0.026 0.017 0.000
H 2.817 0.992 -0.684 0.000 0.000 0.000 0.011 0.012 -0.006 0.000
H 1.453 -1.274 -2.491 0.000 0.000 0.000 0.000 0.010 0.002 0.000
H 0.982 0.427 -2.397 0.000 0.000 0.000 0.004 0.014 -0.007 0.000
H -0.375 -2.175 -0.714 0.000 0.000 0.000 0.007 0.010 0.010 0.000

Sum of the work: 3.320 eV. Energy above the relaxed shape: 3.349 eV